## Electron affinities of radicals (computed, isolated molecules, 298.15 K, ±0.4 kcal/mol)

radical	anion	electron affinity (kcal/mol)
CC#CCC([NH])=C=O	CC#CCC([NH-])=C=O	23.3
CC(=C=O)C([O])=O	CC(=C=O)C(=O)[O-]	85.7
CC(=C=O)C([NH])=O	CC(=C=O)C([NH-])=O	67.9